Calculated conformers (isolated molecules, atoms numbered as in the SMILES, hydrogens last, ±0.4 kJ/mol)

**C[C@H](c1ncns1)[C@H](c1nnsn1)N1CC[C@@H](B(O)O)OC1**

conformer: shape | relative energy (kJ/mol)
1: C1-C2-C3-N4 160°; C1-C2-C8-C9 74°; C2-C8-C9-N10 -70°; C2-C8-N14-C15 -60°; C16-C17-B18-O19 120°; C8 on N14 equatorial; B18 on C17 equatorial; hydrogen bond O19-H···O21 2.15 Å | 0.0
2: C1-C2-C3-N4 -46°; C1-C2-C8-C9 72°; C2-C8-C9-N10 -72°; C2-C8-N14-C15 -59°; C16-C17-B18-O19 120°; C8 on N14 equatorial; B18 on C17 equatorial; hydrogen bond O19-H···O21 2.15 Å | 3.9
3: C1-C2-C3-N4 -60°; C1-C2-C8-C9 -60°; C2-C8-C9-N10 -40°; C2-C8-N14-C15 76°; C16-C17-B18-O19 -54°; hydrogen bond O20-H···O21 2.15 Å | 8.3
4: C1-C2-C3-N4 25°; C1-C2-C8-C9 -55°; C2-C8-C9-N10 -44°; C2-C8-N14-C15 75°; C16-C17-B18-O19 121°; hydrogen bond O19-H···O21 2.15 Å | 14.4
5: C1-C2-C3-N4 -31°; C1-C2-C8-C9 -147°; C2-C8-C9-N10 -86°; C2-C8-N14-C15 175°; C16-C17-B18-O19 -57°; hydrogen bond O20-H···O21 2.14 Å | 50.4

**C[C@H](c1ncns1)[C@@H](c1nnsn1)N1CC[C@H](B(O)O)OC1**

1: C1-C2-C3-N4 -58°; C1-C2-C8-C9 -179°; C2-C8-C9-N10 47°; C2-C8-N14-C15 165°; C16-C17-B18-O19 -123°; C8 on N14 equatorial; B18 on C17 equatorial; hydrogen bond O19-H···O21 2.14 Å | 0.0
2: C1-C2-C3-N4 -78°; C1-C2-C8-C9 178°; C2-C8-C9-N10 -152°; C2-C8-N14-C15 157°; C16-C17-B18-O19 58°; C8 on N14 equatorial; B18 on C17 equatorial; hydrogen bond O20-H···O21 2.13 Å | 13.3
3: C1-C2-C3-N4 -61°; C1-C2-C8-C9 179°; C2-C8-C9-N10 -139°; C2-C8-N14-C15 -47°; C16-C17-B18-O19 59°; C8 on N14 equatorial; B18 on C17 equatorial; hydrogen bond O20-H···O21 2.13 Å | 24.2
4: C1-C2-C3-N4 -59°; C1-C2-C8-C9 -178°; C2-C8-C9-N10 47°; C2-C8-N14-C15 167°; C16-C17-B18-O19 -127°; C8 on N14 equatorial; B18 on C17 equatorial | 31.3
5: C1-C2-C3-N4 -72°; C1-C2-C8-C9 176°; C2-C8-C9-N10 -149°; C2-C8-N14-C15 -76°; C16-C17-B18-O19 -117° | 55.9

**O=C(O)[C@H]1C[C@H]2CCCN[C@H]2C1**

1: O1-C2-O3-H13 -1°; O1-C2-C4-C5 25°; C5 on C6 axial; C12 on C11 equatorial | 0.0
2: O1-C2-O3-H13 -1°; O1-C2-C4-C5 -33°; C5 on C6 axial; C12 on C11 equatorial; hydrogen bond N10-H···O1 2.29 Å | 2.0
3: O1-C2-O3-H13 1°; O1-C2-C4-C5 119°; C5 on C6 axial; C12 on C11 equatorial | 7.3
4: O1-C2-O3-H13 1°; O1-C2-C4-C5 -102°; C5 on C6 equatorial; C12 on C11 axial | 8.6
5: O1-C2-O3-H13 0°; O1-C2-C4-C5 124°; C5 on C6 equatorial; C12 on C11 axial | 13.1

**O=C(O)[C@H]1C[C@@H]2CCCN[C@@H]2C1**

1: O1-C2-O3-H13 -1°; O1-C2-C4-C5 -18°; C5 on C6 axial; C12 on C11 equatorial | 0.0
2: O1-C2-O3-H13 1°; O1-C2-C4-C5 -97°; C5 on C6 axial; C12 on C11 equatorial | 0.1
3: O1-C2-O3-H13 1°; O1-C2-C4-C5 -93°; C5 on C6 axial; C12 on C11 equatorial | 8.4
4: O1-C2-O3-H13 -1°; O1-C2-C4-C5 -16°; C5 on C6 axial; C12 on C11 equatorial | 8.4
5: O1-C2-O3-H13 0°; O1-C2-C4-C5 115°; C5 on C6 equatorial; C12 on C11 axial | 12.9